# Geometry and vibrations (computed, isolated molecules, Å, at the energy minimum)

## C(=N/[C@@H]1N[C@@H]2CNCCC[C@H]2CS1)/[C@@H]1CC[C@@H]2CCS[C@H]2C1, C17H29N3S2

51
C(=N/[C@@H]1N[C@@H]2CNCCC[C@H]2CS1)/[C@@H]1CC[C@@H]2CCS[C@H]2C1 C17H29N3S2
C -1.0706 1.4357 -1.3363
N -1.3567 1.2977 -0.1026
C -0.3449 0.7792 0.7906
N -1.0007 0.0678 1.8422
C -0.1284 -0.5209 2.8602
C -1.0605 -1.2751 3.8436
N -0.8236 -0.9454 5.2407
C 0.2587 -1.7126 5.8396
C 1.5071 -1.6070 4.9802
C 1.8152 -0.1840 4.5241
C 0.7996 0.4819 3.5623
C 1.6081 1.2878 2.5446
S 0.6139 2.2373 1.3743
C 0.2285 1.1121 -2.0346
C 0.4631 2.0748 -3.2087
C -0.4426 1.8104 -4.4147
C -0.3246 0.3550 -4.8324
C -1.1846 -0.1170 -5.9915
C -0.9786 -1.6304 -6.0777
S -0.7316 -2.2267 -4.3609
C -0.7022 -0.5458 -3.6660
C 0.2493 -0.3607 -2.4990
H -1.8700 1.8449 -1.9525
H 0.3687 0.0953 0.3196
H -1.6858 0.6849 2.2663
H 0.5013 -1.2445 2.3299
H -0.9896 -2.3543 3.6513
H -2.0829 -0.9848 3.6053
H -1.6734 -1.0768 5.7691
H 0.4549 -1.3021 6.8317
H 0.0038 -2.7753 5.9617
H 2.3554 -1.9951 5.5463
H 1.4068 -2.2577 4.1087
H 2.7911 -0.2063 4.0309
H 1.9318 0.4568 5.4008
H 0.1678 1.1685 4.1262
H 2.2436 2.0088 3.0599
H 2.2661 0.6177 1.9829
H 1.0378 1.2598 -1.3182
H 0.3443 3.1025 -2.8605
H 1.5029 1.9706 -3.5292
H -0.1591 2.4712 -5.2360
H -1.4861 2.0353 -4.1762
H 0.7248 0.1453 -5.0779
H -2.2325 0.1081 -5.7792
H -0.9199 0.3671 -6.9322
H -0.0886 -1.8697 -6.6563
H -1.8299 -2.1438 -6.5168
H -1.7181 -0.2961 -3.3452
H 1.2596 -0.6281 -2.8195
H -0.0187 -1.0163 -1.6686

Harmonic vibrations (cm^-1): 13, 29, 32, 49, 67, 75, 105, 132, 168, 174, 192, 228, 254, 271, 272, 288, 307, 319, 336, 344, 352, 368, 404, 413, 434, 452, 477, 484, 506, 533, 547, 562, 605, 627, 667, 697, 722, 756, 769, 785, 796, 834, 844, 856, 860, 866, 878, 892, 914, 921, 939, 941, 950, 972, 983, 998, 998, 1007, 1028, 1044, 1066, 1081, 1086, 1096, 1103, 1120, 1124, 1128, 1136, 1159, 1163, 1178, 1181, 1186, 1203, 1205, 1231, 1233, 1238, 1251, 1262, 1271, 1278, 1282, 1294, 1302, 1308, 1317, 1326, 1333, 1336, 1337, 1340, 1356, 1363, 1374, 1379, 1386, 1394, 1397, 1399, 1404, 1410, 1427, 1429, 1467, 1484, 1487, 1489, 1490, 1495, 1496, 1502, 1504, 1506, 1509, 1518, 1700, 2952, 2965, 2989, 3002, 3012, 3016, 3020, 3020, 3026, 3028, 3032, 3038, 3040, 3058, 3061, 3066, 3068, 3072, 3076, 3079, 3083, 3085, 3089, 3091, 3092, 3100, 3128, 3498, 3555
Zero-point energy: 12.349 eV
Entropy at 298.15 K (vibrations below 60 cm^-1 counted as 60): 619.1 J/(mol K)
Rotational constants (GHz): 0.523, 0.097, 0.088

## C(=N/[C@@H]1N[C@@H]2CNCCC[C@H]2CS1)/[C@H]1CC[C@H]2CCS[C@H]2C1, C17H29N3S2

51
C(=N/[C@@H]1N[C@@H]2CNCCC[C@H]2CS1)/[C@H]1CC[C@H]2CCS[C@H]2C1 C17H29N3S2
C -2.1728 -2.0866 1.2101
N -1.3329 -2.5608 2.0414
C 0.0759 -2.2316 1.9475
N 0.3478 -0.8222 2.0354
C 1.7747 -0.5021 2.0541
C 1.9468 0.9805 2.3761
N 1.9033 1.8314 1.1885
C 3.2403 2.1514 0.6890
C 3.8827 1.0113 -0.0889
C 3.8873 -0.3454 0.6176
C 2.4736 -0.9226 0.7544
C 2.4549 -2.4422 0.6263
S 0.7727 -3.0942 0.4604
C -1.9822 -1.1682 0.0338
C -2.7517 -1.6817 -1.1949
C -3.1031 -0.5392 -2.1592
C -2.0257 0.5400 -2.1382
C -2.2570 1.6534 -3.1538
C -3.3720 2.5355 -2.6112
S -3.0157 2.7118 -0.8374
C -1.9833 1.1988 -0.7426
C -2.4607 0.2527 0.3631
H -3.2096 -2.3822 1.3842
H 0.5756 -2.6940 2.7989
H -0.0806 -0.3161 1.2709
H 2.2112 -1.0735 2.8820
H 2.8905 1.1274 2.9166
H 1.1370 1.2567 3.0510
H 1.4333 2.6942 1.4198
H 3.9051 2.4304 1.5206
H 3.1587 3.0191 0.0339
H 3.3588 0.8939 -1.0405
H 4.9084 1.3049 -0.3228
H 4.3739 -0.2720 1.5954
H 4.4967 -1.0322 0.0254
H 1.8752 -0.5223 -0.0693
H 2.9774 -2.7590 -0.2765
H 2.9511 -2.9109 1.4804
H -0.9237 -1.1372 -0.2237
H -3.6675 -2.1820 -0.8705
H -2.1425 -2.4323 -1.7007
H -3.2279 -0.9269 -3.1710
H -4.0581 -0.0923 -1.8725
H -1.0592 0.0657 -2.3322
H -2.5076 1.2523 -4.1375
H -1.3485 2.2497 -3.2518
H -3.3800 3.5237 -3.0644
H -4.3505 2.0792 -2.7513
H -0.9621 1.5164 -0.5232
H -2.0875 0.5838 1.3332
H -3.5510 0.2655 0.4240

Harmonic vibrations (cm^-1): 15, 26, 37, 49, 78, 88, 127, 135, 167, 178, 202, 207, 238, 267, 281, 290, 322, 329, 342, 347, 354, 368, 389, 414, 452, 459, 469, 496, 522, 546, 552, 569, 629, 632, 677, 706, 712, 734, 754, 787, 813, 818, 824, 846, 851, 873, 878, 909, 918, 926, 939, 944, 957, 962, 980, 988, 1016, 1028, 1044, 1057, 1070, 1072, 1090, 1092, 1109, 1115, 1115, 1124, 1133, 1138, 1154, 1163, 1177, 1181, 1201, 1208, 1215, 1223, 1250, 1259, 1270, 1278, 1282, 1288, 1292, 1302, 1308, 1316, 1323, 1340, 1342, 1344, 1349, 1355, 1367, 1372, 1376, 1389, 1391, 1395, 1402, 1405, 1409, 1427, 1427, 1473, 1482, 1486, 1487, 1491, 1495, 1496, 1500, 1501, 1503, 1509, 1519, 1705, 2943, 2975, 3007, 3017, 3022, 3022, 3027, 3029, 3035, 3038, 3041, 3042, 3048, 3059, 3060, 3062, 3065, 3069, 3074, 3080, 3080, 3088, 3089, 3090, 3092, 3096, 3126, 3540, 3553
Zero-point energy: 12.366 eV
Entropy at 298.15 K (vibrations below 60 cm^-1 counted as 60): 611.8 J/(mol K)
Rotational constants (GHz): 0.320, 0.175, 0.137

## C(=N/[C@@H]1N[C@H]2CNCCC[C@H]2CS1)/[C@@H]1CC[C@@H]2CCS[C@@H]2C1, C17H29N3S2

51
C(=N/[C@@H]1N[C@H]2CNCCC[C@H]2CS1)/[C@@H]1CC[C@@H]2CCS[C@@H]2C1 C17H29N3S2
C 1.2649 0.6659 0.8590
N 0.1270 0.1499 1.1089
C -0.9341 0.2241 0.1131
N -2.2270 -0.0711 0.7081
C -2.4013 -1.5039 0.9896
C -3.2591 -1.6675 2.2410
N -4.5908 -1.0816 2.1796
C -5.6297 -1.9926 1.7179
C -5.2558 -2.8807 0.5257
C -4.4332 -2.1410 -0.5245
C -2.9193 -2.1798 -0.2918
C -2.2579 -1.5340 -1.5176
S -0.5664 -0.9835 -1.2123
C 1.7578 1.3263 -0.4002
C 2.8512 0.4471 -1.0305
C 3.6864 1.2487 -2.0223
C 4.4488 2.4282 -1.3886
C 5.8902 2.0942 -1.0097
C 5.8508 1.2689 0.2700
S 4.5799 2.0557 1.3021
C 3.7740 2.9297 -0.1002
C 2.2590 2.7631 -0.1128
H 2.0048 0.6090 1.6571
H -0.9881 1.2249 -0.3205
H -2.2474 0.4441 1.5828
H -1.4283 -1.9489 1.2284
H -3.3520 -2.7268 2.4868
H -2.7039 -1.2087 3.0647
H -4.5641 -0.2644 1.5849
H -5.9374 -2.6238 2.5550
H -6.4933 -1.3803 1.4542
H -4.6974 -3.7562 0.8660
H -6.1781 -3.2638 0.0844
H -4.6161 -2.5811 -1.5083
H -4.7587 -1.0984 -0.5936
H -2.6145 -3.2302 -0.2441
H -2.1980 -2.2378 -2.3474
H -2.8430 -0.6765 -1.8467
H 0.9414 1.3939 -1.1199
H 3.4822 0.0310 -0.2447
H 2.3746 -0.3937 -1.5354
H 4.3956 0.5923 -2.5306
H 3.0151 1.6323 -2.7946
H 4.4572 3.2526 -2.1050
H 6.4040 1.5628 -1.8124
H 6.4340 3.0202 -0.8148
H 6.7966 1.2868 0.8059
H 5.5827 0.2315 0.0714
H 4.0001 3.9876 0.0326
H 1.8430 3.1261 0.8289
H 1.8737 3.4292 -0.8895

Harmonic vibrations (cm^-1): 20, 28, 34, 49, 80, 95, 101, 125, 151, 187, 202, 220, 224, 255, 267, 274, 303, 314, 322, 331, 368, 397, 400, 418, 439, 461, 490, 528, 539, 552, 574, 617, 627, 654, 693, 708, 724, 732, 755, 764, 796, 802, 809, 828, 850, 855, 893, 896, 913, 918, 941, 946, 956, 963, 965, 978, 1002, 1012, 1028, 1042, 1048, 1065, 1081, 1082, 1089, 1096, 1103, 1123, 1146, 1149, 1160, 1162, 1183, 1189, 1205, 1209, 1217, 1230, 1243, 1247, 1249, 1273, 1276, 1292, 1307, 1311, 1315, 1325, 1336, 1340, 1344, 1348, 1357, 1364, 1369, 1372, 1379, 1380, 1388, 1391, 1392, 1396, 1403, 1408, 1413, 1462, 1475, 1484, 1490, 1491, 1495, 1497, 1500, 1502, 1508, 1512, 1522, 1697, 2996, 3015, 3018, 3022, 3023, 3023, 3025, 3033, 3033, 3036, 3047, 3054, 3057, 3058, 3059, 3062, 3064, 3066, 3072, 3072, 3076, 3085, 3091, 3099, 3104, 3112, 3123, 3482, 3534
Zero-point energy: 12.358 eV
Entropy at 298.15 K (vibrations below 60 cm^-1 counted as 60): 615.5 J/(mol K)
Rotational constants (GHz): 0.771, 0.091, 0.086

## C(=N/[C@@H]1NCC[C@@H]2NCCC[C@H]21)/c1ccnnc1, C13H19N5

37
C(=N/[C@@H]1NCC[C@@H]2NCCC[C@H]21)/c1ccnnc1 C13H19N5
C -0.5431 -1.0654 2.5474
N -0.7870 -0.0274 1.8520
C 0.0371 0.2966 0.6968
N 1.0962 1.1911 1.1562
C 1.8785 1.7339 0.0460
C 1.0330 2.3888 -1.0406
C -0.0116 1.4084 -1.5398
N -0.8814 2.0265 -2.5297
C -1.8153 1.0622 -3.1033
C -2.7275 0.5301 -2.0101
C -1.9073 -0.0843 -0.8807
C -0.8619 0.9041 -0.3773
C 0.5221 -2.0820 2.3850
C 1.8308 -1.8134 2.0286
C 2.6979 -2.9014 1.9522
N 2.3451 -4.1604 2.1995
N 1.0877 -4.4229 2.5591
C 0.2204 -3.4216 2.6563
H -1.2260 -1.2583 3.3739
H 0.5253 -0.5934 0.2747
H 0.6597 1.9479 1.6728
H 2.6004 2.4382 0.4569
H 2.4488 0.9070 -0.3882
H 0.5259 3.2713 -0.6428
H 1.6716 2.7179 -1.8648
H 0.5140 0.5330 -1.9682
H -0.3161 2.4357 -3.2631
H -1.2894 0.2153 -3.5717
H -2.3963 1.5617 -3.8778
H -3.4134 -0.2079 -2.4282
H -3.3247 1.3563 -1.6195
H -2.5521 -0.3968 -0.0587
H -1.3951 -0.9807 -1.2500
H -1.3685 1.7683 0.0658
H 2.1630 -0.7999 1.8463
H 3.7363 -2.7678 1.6819
H -0.7771 -3.7107 2.9633

Harmonic vibrations (cm^-1): 28, 48, 62, 97, 138, 152, 170, 207, 238, 279, 326, 346, 360, 382, 401, 416, 424, 444, 470, 499, 537, 565, 594, 605, 677, 724, 770, 795, 824, 845, 855, 872, 881, 889, 901, 943, 948, 954, 967, 986, 1007, 1023, 1031, 1049, 1064, 1072, 1074, 1118, 1127, 1134, 1146, 1168, 1171, 1172, 1187, 1202, 1208, 1241, 1256, 1273, 1287, 1297, 1314, 1332, 1338, 1360, 1368, 1376, 1378, 1384, 1388, 1402, 1413, 1424, 1429, 1478, 1482, 1484, 1489, 1494, 1497, 1499, 1511, 1587, 1628, 1692, 2876, 2935, 2970, 3002, 3020, 3024, 3028, 3041, 3074, 3084, 3085, 3092, 3096, 3097, 3175, 3181, 3196, 3492, 3515
Zero-point energy: 8.719 eV
Entropy at 298.15 K (vibrations below 60 cm^-1 counted as 60): 509.6 J/(mol K)
Rotational constants (GHz): 0.801, 0.233, 0.210